**Reaction energies (computed, gas phase, 298.15 K, ±0.4 to 1.1 kcal/mol)**

{"reaction": "NCC1C=CC=CC1=O + Br (hydrogen bromide) -> NCC1C(=O)C=CCC1Br", "type": "addition of hydrogen bromide to the C=C bond", "heat_of_reaction_kcal_per_mol": -14.7, "delta_g_kcal_per_mol": -3.6}
{"reaction": "NCC1C=CC=CC1=O + Cl (hydrogen chloride) -> NCC1C(=O)C=CCC1Cl", "type": "addition of hydrogen chloride to the C=C bond", "heat_of_reaction_kcal_per_mol": -12.9, "delta_g_kcal_per_mol": -1.9}
{"reaction": "NCC1C=CC=CC1=O + O (water) -> NCC1C(=O)C=CCC1O", "type": "addition of water to the C=C bond", "heat_of_reaction_kcal_per_mol": -11.6, "delta_g_kcal_per_mol": 0.8}
{"reaction": "NCC1C=CC=CC1=O + [H][H] (hydrogen) -> NCC1C=CCCC1=O", "type": "hydrogenation of the C=C bond", "heat_of_reaction_kcal_per_mol": -22.6, "delta_g_kcal_per_mol": -13.8}
{"reaction": "FC(F)(F)Oc1cccc(C=CCl)c1 + O (water) -> OC(Cl)Cc1cccc(OC(F)(F)F)c1", "type": "addition of water to the C=C bond", "heat_of_reaction_kcal_per_mol": -12.8, "delta_g_kcal_per_mol": -0.6}
{"reaction": "FC(F)(F)Oc1cccc(C=CCl)c1 + C=CC=C (1,3-butadiene) -> FC(F)(F)Oc1cccc(C2CC=CCC2Cl)c1", "type": "Diels-Alder reaction with 1,3-butadiene", "heat_of_reaction_kcal_per_mol": -40.7, "delta_g_kcal_per_mol": -25.2}
{"reaction": "FC(F)(F)Oc1cccc(C=CCl)c1 + BrBr (bromine) -> FC(F)(F)Oc1cccc(C(Br)C(Cl)Br)c1", "type": "addition of bromine to the C=C bond", "heat_of_reaction_kcal_per_mol": -21.3, "delta_g_kcal_per_mol": -8.8}
{"reaction": "FC(F)(F)Oc1cccc(C=CCl)c1 + Br (hydrogen bromide) -> FC(F)(F)Oc1cccc(C(Br)CCl)c1", "type": "addition of hydrogen bromide to the C=C bond", "heat_of_reaction_kcal_per_mol": -15.1, "delta_g_kcal_per_mol": -3.6}
{"reaction": "CC(=O)c1cc2cccc(C(F)(F)F)c2[nH]1 + CO (methanol) -> COC(C)(O)c1cc2cccc(C(F)(F)F)c2[nH]1", "type": "addition of methanol to the carbonyl group", "heat_of_reaction_kcal_per_mol": -5.5, "delta_g_kcal_per_mol": 8.1}
{"reaction": "CC(=O)c1cc2cccc(C(F)(F)F)c2[nH]1 + C (methane) -> CC (ethane) + O=Cc1cc2cccc(C(F)(F)F)c2[nH]1", "type": "exchange of groups with methane", "heat_of_reaction_kcal_per_mol": 10.1, "delta_g_kcal_per_mol": 9.8}
{"reaction": "CC(=O)c1cc2cccc(C(F)(F)F)c2[nH]1 + O[N+](=O)[O-] (nitric acid) -> CC(=O)c1[nH]c2c(C(F)(F)F)cccc2c1[N+](=O)[O-] + O (water)", "type": "nitration of the aromatic ring with nitric acid", "heat_of_reaction_kcal_per_mol": -24.8, "delta_g_kcal_per_mol": -22.6}
{"reaction": "CC(=O)c1cc2cccc(C(F)(F)F)c2[nH]1 + C (methane) -> CC=O (acetaldehyde) + Cc1cc2cccc(C(F)(F)F)c2[nH]1", "type": "exchange of groups with methane", "heat_of_reaction_kcal_per_mol": 11.7, "delta_g_kcal_per_mol": 9.4}
{"reaction": "CS(=O)(=O)C=[N+]=[N-] + O (water) -> CS(=O)(=O)CO + N#N (nitrogen)", "type": "exchange of diazo nitrogen for water", "heat_of_reaction_kcal_per_mol": -58.4, "delta_g_kcal_per_mol": -57.5}
{"reaction": "CS(=O)(=O)C=[N+]=[N-] + ClCl (chlorine) -> [N-]=[N+]=CS(=O)(=O)CCl + Cl (hydrogen chloride)", "type": "chlorination of a saturated carbon", "heat_of_reaction_kcal_per_mol": -23.6, "delta_g_kcal_per_mol": -22.9}
{"reaction": "CC(N)O + ClCl (chlorine) -> CC(N)(O)Cl + Cl (hydrogen chloride)", "type": "chlorination of a saturated carbon", "heat_of_reaction_kcal_per_mol": -35.7, "delta_g_kcal_per_mol": -35.0}
{"reaction": "CC(N)O -> C=CN + O (water)", "type": "loss of water", "heat_of_reaction_kcal_per_mol": 12.7, "delta_g_kcal_per_mol": 1.7}
{"reaction": "CC(N)O + ClCl (chlorine) -> NC(O)CCl + Cl (hydrogen chloride)", "type": "chlorination of a saturated carbon", "heat_of_reaction_kcal_per_mol": -29.3, "delta_g_kcal_per_mol": -28.6}
{"reaction": "CC(N)O -> CC(N)=O (acetamide) + [H][H] (hydrogen)", "type": "loss of hydrogen from the alcohol", "heat_of_reaction_kcal_per_mol": 1.1, "delta_g_kcal_per_mol": -8.8}
{"reaction": "C=CC(=O)OCCOC + O (water) -> COCCOC(=O)CCO", "type": "addition of water to the C=C bond", "heat_of_reaction_kcal_per_mol": -10.4, "delta_g_kcal_per_mol": 1.4}
{"reaction": "C=CC(=O)OCCOC + Cl (hydrogen chloride) -> COCCOC(=O)CCCl", "type": "addition of hydrogen chloride to the C=C bond", "heat_of_reaction_kcal_per_mol": -14.1, "delta_g_kcal_per_mol": -3.4}
{"reaction": "C=CC(=O)OCCOC + C (methane) -> C=CC(=O)OCC + COC (dimethyl ether)", "type": "exchange of groups with methane", "heat_of_reaction_kcal_per_mol": 4.1, "delta_g_kcal_per_mol": 2.3}
{"reaction": "C=CC(=O)OCCOC + BrBr (bromine) -> COCCOC(=O)C(Br)CBr", "type": "addition of bromine to the C=C bond", "heat_of_reaction_kcal_per_mol": -25.0, "delta_g_kcal_per_mol": -13.6}
{"reaction": "C1=CCC(c2ccco2)CC1 + O[N+](=O)[O-] (nitric acid) -> O=[N+]([O-])c1coc(C2CC=CCC2)c1 + O (water)", "type": "nitration of the aromatic ring with nitric acid", "heat_of_reaction_kcal_per_mol": -28.1, "delta_g_kcal_per_mol": -26.7}
{"reaction": "C1=CCC(c2ccco2)CC1 + Br (hydrogen bromide) -> BrC1CCCC(c2ccco2)C1", "type": "addition of hydrogen bromide to the C=C bond", "heat_of_reaction_kcal_per_mol": -18.2, "delta_g_kcal_per_mol": -7.0}
{"reaction": "C1=CCC(c2ccco2)CC1 + O (water) -> OC1CCCC(c2ccco2)C1", "type": "addition of water to the C=C bond", "heat_of_reaction_kcal_per_mol": -10.3, "delta_g_kcal_per_mol": 1.1}
{"reaction": "C1=CCC(c2ccco2)CC1 + ClCl (chlorine) -> Clc1coc(C2CC=CCC2)c1 + Cl (hydrogen chloride)", "type": "chlorination of the aromatic ring", "heat_of_reaction_kcal_per_mol": -26.3, "delta_g_kcal_per_mol": -25.8}
{"reaction": "C#CCBCF + ClCl (chlorine) -> C#CCBC(F)Cl + Cl (hydrogen chloride)", "type": "chlorination of a saturated carbon", "heat_of_reaction_kcal_per_mol": -30.7, "delta_g_kcal_per_mol": -29.9}
{"reaction": "C#CCBCF + [H][H] (hydrogen) -> C=CCBCF", "type": "hydrogenation of the C#C bond to C=C", "heat_of_reaction_kcal_per_mol": -39.9, "delta_g_kcal_per_mol": -30.6}
{"reaction": "C#CCBCF + C (methane) -> C#CC (propyne) + CBCF", "type": "exchange of groups with methane", "heat_of_reaction_kcal_per_mol": 0.8, "delta_g_kcal_per_mol": -0.7}
{"reaction": "C#CCBCF + C (methane) -> C#C (acetylene) + CCBCF", "type": "exchange of groups with methane", "heat_of_reaction_kcal_per_mol": 8.4, "delta_g_kcal_per_mol": 8.2}
{"reaction": "O=C(CCO)c1cccc(Cl)c1 -> C=CC(=O)c1cccc(Cl)c1 + O (water)", "type": "loss of water", "heat_of_reaction_kcal_per_mol": 11.4, "delta_g_kcal_per_mol": -0.3}
{"reaction": "O=C(CCO)c1cccc(Cl)c1 + ClCl (chlorine) -> O=C(CCO)c1cccc(Cl)c1Cl + Cl (hydrogen chloride)", "type": "chlorination of the aromatic ring", "heat_of_reaction_kcal_per_mol": -22.5, "delta_g_kcal_per_mol": -22.0}
{"reaction": "O=C(CCO)c1cccc(Cl)c1 + C (methane) -> CCC(=O)c1cccc(Cl)c1 + CO (methanol)", "type": "exchange of groups with methane", "heat_of_reaction_kcal_per_mol": 7.3, "delta_g_kcal_per_mol": 4.7}
{"reaction": "O=C(CCO)c1cccc(Cl)c1 + ClCl (chlorine) -> O=C(c1cccc(Cl)c1)C(Cl)CO + Cl (hydrogen chloride)", "type": "chlorination of a saturated carbon", "heat_of_reaction_kcal_per_mol": -26.9, "delta_g_kcal_per_mol": -26.0}
{"reaction": "N#Cc1nc(O)c[nH]1 + C (methane) -> C#N (hydrogen cyanide) + Cc1nc(O)c[nH]1", "type": "exchange of groups with methane", "heat_of_reaction_kcal_per_mol": 3.5, "delta_g_kcal_per_mol": 2.3}
{"reaction": "N#Cc1nc(O)c[nH]1 + O (water) -> NC(=O)c1nc(O)c[nH]1", "type": "addition of water to the C≡N bond", "heat_of_reaction_kcal_per_mol": -27.2, "delta_g_kcal_per_mol": -15.9}
{"reaction": "N#Cc1nc(O)c[nH]1 + O[N+](=O)[O-] (nitric acid) -> N#Cc1nc(O)c([N+](=O)[O-])[nH]1 + O (water)", "type": "nitration of the aromatic ring with nitric acid", "heat_of_reaction_kcal_per_mol": -27.0, "delta_g_kcal_per_mol": -25.2}
{"reaction": "N#Cc1nc(O)c[nH]1 + ClCl (chlorine) -> N#Cc1nc(O)c(Cl)[nH]1 + Cl (hydrogen chloride)", "type": "chlorination of the aromatic ring", "heat_of_reaction_kcal_per_mol": -24.0, "delta_g_kcal_per_mol": -23.7}
{"reaction": "NNc1ccc2cnc(COc3ncns3)cc2c1 + O[N+](=O)[O-] (nitric acid) -> NNc1ccc2cnc(COc3ncns3)c([N+](=O)[O-])c2c1 + O (water)", "type": "nitration of the aromatic ring with nitric acid", "heat_of_reaction_kcal_per_mol": -25.2, "delta_g_kcal_per_mol": -23.6}
{"reaction": "NNc1ccc2cnc(COc3ncns3)cc2c1 + ClCl (chlorine) -> NNc1cc2cc(COc3ncns3)ncc2cc1Cl + Cl (hydrogen chloride)", "type": "chlorination of the aromatic ring", "heat_of_reaction_kcal_per_mol": -29.0, "delta_g_kcal_per_mol": -28.4}
{"reaction": "NNc1ccc2cnc(COc3ncns3)cc2c1 + ClCl (chlorine) -> NNc1ccc2cnc(C(Cl)Oc3ncns3)cc2c1 + Cl (hydrogen chloride)", "type": "chlorination of a saturated carbon", "heat_of_reaction_kcal_per_mol": -28.4, "delta_g_kcal_per_mol": -28.0}
{"reaction": "C=Cc1ccc2c(NC(C)=O)c[nH]c2c1 + Br (hydrogen bromide) -> CC(=O)Nc1c[nH]c2cc(CCBr)ccc12", "type": "addition of hydrogen bromide to the C=C bond", "heat_of_reaction_kcal_per_mol": -15.0, "delta_g_kcal_per_mol": -4.2}
{"reaction": "C=Cc1ccc2c(NC(C)=O)c[nH]c2c1 + O (water) -> CC(=O)Nc1c[nH]c2cc(C(C)O)ccc12", "type": "addition of water to the C=C bond", "heat_of_reaction_kcal_per_mol": -9.7, "delta_g_kcal_per_mol": 1.6}
{"reaction": "C=Cc1ccc2c(NC(C)=O)c[nH]c2c1 + ClCl (chlorine) -> C=Cc1ccc2c(NC(=O)CCl)c[nH]c2c1 + Cl (hydrogen chloride)", "type": "chlorination of a saturated carbon", "heat_of_reaction_kcal_per_mol": -27.2, "delta_g_kcal_per_mol": -26.0}
{"reaction": "C=Cc1ccc2c(NC(C)=O)c[nH]c2c1 + C=CC=C (1,3-butadiene) -> CC(=O)Nc1c[nH]c2cc(C3CC=CCC3)ccc12", "type": "Diels-Alder reaction with 1,3-butadiene", "heat_of_reaction_kcal_per_mol": -37.1, "delta_g_kcal_per_mol": -22.1}